# Reaction thermochemistry, computed (gas phase, 298.15 K, ±0.5 to 1.2 kcal/mol)

reaction: reaction enthalpy (kcal/mol); Gibbs energy of reaction (kcal/mol)
- OCCCc1cccc(C(F)(F)F)c1 + ClCl (chlorine) -> OCC(Cl)Cc1cccc(C(F)(F)F)c1 + Cl (hydrogen chloride): -31.9; -31.0
- OCCCc1cccc(C(F)(F)F)c1 + ClCl (chlorine) -> OCCCc1cc(C(F)(F)F)ccc1Cl + Cl (hydrogen chloride): -29.1; -28.4
- OCCCc1cccc(C(F)(F)F)c1 + O[N+](=O)[O-] (nitric acid) -> O=[N+]([O-])c1ccc(C(F)(F)F)cc1CCCO + O (water): -26.6; -25.0
- OCCCc1cccc(C(F)(F)F)c1 + C (methane) -> Cc1cccc(CCCO)c1 + FC(F)F (fluoroform): 6.1; 3.3
- NC1CCC(=O)C(C2CC2)C1 + CO (methanol) -> COC1(O)CCC(N)CC1C1CC1: -11.6; 2.3
- NC1CCC(=O)C(C2CC2)C1 + [H][H] (hydrogen) -> CC(C)C1CC(N)CCC1=O: -36.6; -28.3
- NC1CCC(=O)C(C2CC2)C1 + CN (methylamine) -> CN=C1CCC(N)CC1C1CC1 + O (water): 0.3; 1.4
- NC1CCC(=O)C(C2CC2)C1 + [H][H] (hydrogen) -> NC1CCC(O)C(C2CC2)C1: -16.4; -7.2
- CN1CCC([N+](=O)[O-])CC1=O + ClCl (chlorine) -> CN1C(=O)CC([N+](=O)[O-])CC1Cl + Cl (hydrogen chloride): -31.8; -31.3
- CN1CCC([N+](=O)[O-])CC1=O + 3 [H][H] (hydrogen) -> CN1CCC(N)CC1=O + 2 O (water): -104.2; -100.9
- CN1CCC([N+](=O)[O-])CC1=O + ClCl (chlorine) -> CN1CC(Cl)C([N+](=O)[O-])CC1=O + Cl (hydrogen chloride): -27.3; -27.1
- CC(=O)CCN(C)C=O + NO (hydroxylamine) -> CC(CCN(C)C=O)=NO + O (water): -9.8; -7.8
- CC(=O)CCN(C)C=O + O (water) -> CNCCC(C)=O + O=CO (formic acid): 9.3; 7.7
- CC(=O)CCN(C)C=O + ClCl (chlorine) -> CN(C=O)CCC(=O)CCl + Cl (hydrogen chloride): -25.0; -24.0
- CC(=O)CCN(C)C=O + OO (hydrogen peroxide) -> CC(=O)CCN(C)C(=O)O + O (water): -81.5; -80.7
- C#CC1CC(=O)N(C)C1 + ClCl (chlorine) -> C#CC1CN(C)C(=O)C1Cl + Cl (hydrogen chloride): -26.4; -25.8
- C#CC1CC(=O)N(C)C1 + C (methane) -> C#C (acetylene) + CC1CC(=O)N(C)C1: 5.7; 5.8
- C#CC1CC(=O)N(C)C1 + ClCl (chlorine) -> C#CC1(Cl)CC(=O)N(C)C1 + Cl (hydrogen chloride): -27.1; -26.5
- C#CC1CC(=O)N(C)C1 + [H][H] (hydrogen) -> C=CC1CC(=O)N(C)C1: -41.1; -32.3
- O=C(OCOc1ccccc1)c1nnsc1C(=O)CB(O)O + CN (methylamine) -> CN=C(CB(O)O)c1snnc1C(=O)OCOc1ccccc1 + O (water): 0.1; 0.1
- O=C(OCOc1ccccc1)c1nnsc1C(=O)CB(O)O + O (water) -> O=C(OCOc1ccccc1)c1nnsc1C(O)(O)CB(O)O: -8.3; 3.2
- O=C(OCOc1ccccc1)c1nnsc1C(=O)CB(O)O + C#N (hydrogen cyanide) -> N#CC(O)(CB(O)O)c1snnc1C(=O)OCOc1ccccc1: -9.3; 1.5
- O=C(OCOc1ccccc1)c1nnsc1C(=O)CB(O)O + ClCl (chlorine) -> O=C(OC(Cl)Oc1ccccc1)c1nnsc1C(=O)CB(O)O + Cl (hydrogen chloride): -27.0; -27.3
- COCN=CCCl + C (methane) -> CC=NCOC + CCl (chloromethane): 2.5; 1.4
- COCN=CCCl + ClCl (chlorine) -> COCN=CC(Cl)Cl + Cl (hydrogen chloride): -26.3; -25.9
- COCN=CCCl + ClCl (chlorine) -> ClCC=NCOCCl + Cl (hydrogen chloride): -31.1; -30.3
- COCN=CCCl + C (methane) -> C=NCOC + CCCl (chloroethane): 6.2; 4.6
- CC(C)CC=CC(=O)Cc1ccccc1 + O (water) -> CC(C)CC(O)CC(=O)Cc1ccccc1: -9.3; 2.1
- CC(C)CC=CC(=O)Cc1ccccc1 + CO (methanol) -> COC(O)(C=CCC(C)C)Cc1ccccc1: -6.8; 6.1
- CC(C)CC=CC(=O)Cc1ccccc1 + O (water) -> CC(C)CC=CC(O)(O)Cc1ccccc1: -2.3; 9.1
- CC(C)CC=CC(=O)Cc1ccccc1 + C=CC=C (1,3-butadiene) -> CC(C)CC1CC=CCC1C(=O)Cc1ccccc1: -36.6; -21.5
- C(#CCc1ccccc1)COc1ccccc1 + ClCl (chlorine) -> ClC(C#CCOc1ccccc1)c1ccccc1 + Cl (hydrogen chloride): -26.3; -25.6
- C(#CCc1ccccc1)COc1ccccc1 + C (methane) -> C#CCOc1ccccc1 + CCc1ccccc1 (ethylbenzene): 7.7; 4.6
- C(#CCc1ccccc1)COc1ccccc1 + ClCl (chlorine) -> ClC(C#CCc1ccccc1)Oc1ccccc1 + Cl (hydrogen chloride): -26.5; -26.2
- C(#CCc1ccccc1)COc1ccccc1 + ClCl (chlorine) -> Clc1ccccc1OCC#CCc1ccccc1 + Cl (hydrogen chloride): -27.7; -26.9
- Cc1cccc(F)c1 + ClCl (chlorine) -> Fc1cccc(CCl)c1 + Cl (hydrogen chloride): -26.7; -25.7
- Cc1cccc(F)c1 + O[N+](=O)[O-] (nitric acid) -> Cc1cc(F)ccc1[N+](=O)[O-] + O (water): -28.1; -25.9
- Cc1cccc(F)c1 + ClCl (chlorine) -> Cc1cc(F)cc(Cl)c1 + Cl (hydrogen chloride): -28.9; -28.4
- Cc1cccc(F)c1 + O[N+](=O)[O-] (nitric acid) -> Cc1cc(F)cc([N+](=O)[O-])c1 + O (water): -29.5; -28.1
- CC(=O)CC#[N+][O-] + ClCl (chlorine) -> CC(=O)C(Cl)C#[N+][O-] + Cl (hydrogen chloride): -22.9; -22.3
- CC(=O)CC#[N+][O-] + [H][H] (hydrogen) -> CC(O)CC#[N+][O-]: -16.6; -7.4
- CC(=O)CC#[N+][O-] + CN (methylamine) -> CN=C(C)CC#[N+][O-] + O (water): -1.6; -0.6
- CC(=O)CC#[N+][O-] + CO (methanol) -> COC(C)(O)CC#[N+][O-]: -11.1; 2.7
- COC1CC1CC(C)=O + CN (methylamine) -> CN=C(C)CC1CC1OC + O (water): -0.1; 1.3
- COC1CC1CC(C)=O + C (methane) -> CC(C)=O (acetone) + COC1CC1C: 3.1; 1.0
- COC1CC1CC(C)=O + C#N (hydrogen cyanide) -> COC1CC1CC(C)(O)C#N: -13.5; -0.8
- COC1CC1CC(C)=O + CO (methanol) -> COC1CC1CC(C)(O)OC: -9.9; 4.6